Enthalpies of isomers, calculated (gas phase, 298.15 K, ±0.011 eV):

C12H14O3

isomer: relative enthalpy (eV)
- CO/C=C\[C@H](C=O)c1ccc(OC)cc1: 0.034
- CO/C=C/[C@H](C=O)c1ccc(OC)cc1: 0.000

C12H18FNS2

- CS[C@H]1CCC[C@@H](Cc2csnc2F)CC1: 0.012
- CS[C@H]1CCC[C@H](Cc2csnc2F)CC1: 0.000